Relaxed molecules: computed positions (Å); atoms in the order of the SMILES, hydrogens last

## C=C[C@@H](CO)OC/C=C\c1ccc(Cl)cc1

Angles: C1–C2–C3 124°, C2–C3–C4 112°, C2–C3–O6 112°, C4–C3–O6 105°, C3–C4–O5 112°, C3–O6–C7 113°, O6–C7–C8 109°, C7–C8–C9 126°, C8–C9–C10 127°, C9–C10–C11 119°, C9–C10–C16 122°, C11–C10–C16 119°, C10–C11–C12 121°, C11–C12–C13 120°, C12–C13–Cl14 120°, C12–C13–C15 121°, Cl14–C13–C15 119°, C13–C15–C16 119°, C10–C16–C15 121°

C3 [C@@H]: H20, C4, O6 clockwise seen from C2
C8=C9 Z: C7 and C10 on the same side

atom  x (Å)  y (Å)  z (Å)
C1    -1.71  2.65   1.12
C2    -1.00  1.62   1.58
C3    0.47   1.68   1.85
C4    0.79   1.38   3.30
O5    2.18   1.41   3.54
O6    1.19   0.69   1.11
C7    1.27   0.99   -0.28
C8    2.16   -0.01  -0.95
C9    1.75   -1.10  -1.61
C10   0.36   -1.58  -1.74
C11   -0.05  -2.17  -2.94
C12   -1.35  -2.62  -3.10
C13   -2.25  -2.50  -2.05
Cl14  -3.87  -3.07  -2.24
C15   -1.86  -1.95  -0.84
C16   -0.56  -1.49  -0.69
H17   -2.77  2.57   0.95
H18   -1.24  3.60   0.91
H19   -1.48  0.66   1.77
H20   0.86   2.67   1.59
H21   0.33   2.14   3.94
H22   0.36   0.41   3.57
H23   2.58   0.85   2.87
H24   1.68   2.00   -0.40
H25   0.27   0.98   -0.73
H26   3.22   0.20   -0.92
H27   2.50   -1.70  -2.11
H28   0.65   -2.26  -3.75
H29   -1.67  -3.07  -4.03
H30   -2.57  -1.88  -0.02
H31   -0.24  -1.09  0.26

## CC[C@@H]1C(=O)OC[C@H]1COC

Angles: C1–C2–C3 115°, C2–C3–C4 113°, C2–C3–C8 118°, C4–C3–C8 102°, C3–C4–O5 128°, C3–C4–O6 110°, O5–C4–O6 122°, C4–O6–C7 110°, O6–C7–C8 105°, C3–C8–C7 102°, C3–C8–C9 115°, C7–C8–C9 114°, C8–C9–O10 109°, C9–O10–C11 112°

atom  x (Å)  y (Å)  z (Å)
C1    -2.61  -1.18  -0.40
C2    -1.76  -0.71  0.77
C3    -0.82  0.44   0.45
C4    -1.56  1.71   0.07
O5    -2.63  2.09   0.46
O6    -0.83  2.41   -0.83
C7    0.40   1.73   -1.10
C8    0.15   0.28   -0.71
C9    1.41   -0.50  -0.39
O10   2.06   0.10   0.71
C11   3.22   -0.61  1.08
H12   -3.32  -1.94  -0.08
H13   -3.18  -0.35  -0.82
H14   -2.01  -1.62  -1.20
H15   -2.41  -0.39  1.58
H16   -1.16  -1.55  1.16
H17   -0.24  0.70   1.34
H18   1.19   2.17   -0.49
H19   0.63   1.87   -2.16
H20   -0.35  -0.22  -1.54
H21   1.15   -1.54  -0.15
H22   2.08   -0.52  -1.26
H23   3.94   -0.64  0.25
H24   3.66   -0.09  1.92
H25   2.98   -1.64  1.37

## C=CCNC(=S)NOC

Angles: C1–C2–C3 123°, C2–C3–N4 111°, C3–N4–C5 125°, N4–C5–S6 127°, N4–C5–N7 115°, S6–C5–N7 118°, C5–N7–O8 115°, N7–O8–C9 108°

atom  x (Å)  y (Å)  z (Å)
C1    2.16   -2.00  -1.70
C2    1.23   -1.04  -1.73
C3    1.41   0.29   -1.08
N4    0.39   0.51   -0.08
C5    -0.48  1.53   -0.08
S6    -0.55  2.78   -1.17
N7    -1.44  1.47   0.92
O8    -1.11  0.66   2.03
C9    -2.15  -0.30  2.20
H10   2.00   -2.95  -2.19
H11   3.10   -1.85  -1.19
H12   0.29   -1.20  -2.25
H13   1.30   1.10   -1.80
H14   2.39   0.36   -0.62
H15   0.34   -0.11  0.72
H16   -1.70  2.40   1.24
H17   -1.83  -0.92  3.04
H18   -3.09  0.19   2.44
H19   -2.27  -0.91  1.31

## COc1cccc(Cl)c1

Angles: C1–O2–C3 117°, O2–C3–C4 116°, O2–C3–C9 124°, C4–C3–C9 120°, C3–C4–C5 120°, C4–C5–C6 121°, C5–C6–C7 118°, C6–C7–Cl8 120°, C6–C7–C9 122°, Cl8–C7–C9 118°, C3–C9–C7 118°

atom  x (Å)  y (Å)  z (Å)
C1    0.81   0.74   2.45
O2    -0.23  1.07   1.55
C3    -0.26  0.41   0.36
C4    -1.31  0.75   -0.50
C5    -1.41  0.13   -1.73
C6    -0.48  -0.83  -2.13
C7    0.55   -1.14  -1.27
Cl8   1.73   -2.32  -1.74
C9    0.68   -0.54  -0.02
H10   1.79   0.96   2.02
H11   0.65   1.35   3.33
H12   0.77   -0.32  2.72
H13   -2.03  1.49   -0.17
H14   -2.23  0.39   -2.39
H15   -0.55  -1.31  -3.09
H16   1.51   -0.82  0.62

## C/C(=N/O)c1ccc(N)cc1

Angles: C1–C2–N3 114°, C1–C2–C5 119°, N3–C2–C5 128°, C2–N3–O4 113°, C2–C5–C6 119°, C2–C5–C11 123°, C6–C5–C11 118°, C5–C6–C7 121°, C6–C7–C8 121°, C7–C8–N9 121°, C7–C8–C10 118°, N9–C8–C10 121°, C8–C10–C11 121°, C5–C11–C10 121°

C2=N3 Z: C5 and O4 on the same side

atom  x (Å)  y (Å)  z (Å)
C1    1.95   -1.93  -1.19
C2    0.51   -1.51  -1.20
N3    -0.22  -2.18  -2.01
O4    -1.56  -1.75  -2.03
C5    0.09   -0.40  -0.31
C6    0.98   0.65   -0.06
C7    0.64   1.70   0.78
C8    -0.59  1.72   1.43
N9    -0.91  2.73   2.33
C10   -1.47  0.65   1.21
C11   -1.14  -0.38  0.35
H12   2.27   -2.17  -0.17
H13   2.60   -1.14  -1.56
H14   2.08   -2.80  -1.82
H15   -1.93  -2.32  -2.72
H16   1.95   0.67   -0.54
H17   1.35   2.51   0.95
H18   -0.43  3.60   2.17
H19   -1.90  2.86   2.48
H20   -2.43  0.64   1.72
H21   -1.85  -1.18  0.19

## C(=C\c1ccncc1)/Cc1cccs1

Angles: C2–C1–C9 124°, C1–C2–C3 126°, C2–C3–C4 124°, C2–C3–C8 119°, C4–C3–C8 117°, C3–C4–C5 119°, C4–C5–N6 124°, C5–N6–C7 116°, N6–C7–C8 124°, C3–C8–C7 120°, C1–C9–C10 113°, C9–C10–C11 128°, C9–C10–S14 121°, C11–C10–S14 111°, C10–C11–C12 113°, C11–C12–C13 113°, C12–C13–S14 111°, C10–S14–C13 93°

C1=C2 E: C9 and C3 on opposite sides

atom  x (Å)  y (Å)  z (Å)
C1    0.21   0.58   -0.55
C2    0.65   0.86   0.68
C3    1.72   0.16   1.40
C4    2.46   -0.89  0.86
C5    3.46   -1.48  1.62
N6    3.77   -1.11  2.87
C7    3.06   -0.10  3.38
C8    2.04   0.55   2.70
C9    -0.89  1.33   -1.23
C10   -2.06  0.46   -1.59
C11   -2.65  0.31   -2.81
C12   -3.75  -0.59  -2.79
C13   -3.98  -1.11  -1.55
S14   -2.85  -0.51  -0.41
H15   0.64   -0.25  -1.11
H16   0.19   1.68   1.22
H17   2.28   -1.25  -0.14
H18   4.04   -2.30  1.22
H19   3.31   0.19   4.39
H20   1.50   1.36   3.18
H21   -1.22  2.15   -0.58
H22   -0.53  1.78   -2.15
H23   -2.31  0.83   -3.70
H24   -4.35  -0.84  -3.66
H25   -4.74  -1.81  -1.25